Computed reaction thermochemistry (isolated molecules, 298.15 K, machine-learned potential, ±0.6 kcal/mol)

{"reaction": "COC(C=O)CC(F)F + C = CCC(F)F + COCC=O", "delta_h_kcal_per_mol": 5.1}